**Calculated electron affinities of radicals (isolated molecules, 298.15 K, ±0.5 kcal/mol)**

{"radical": "[CH2]C(=O)NCCCCCO", "anion": "[CH2-]C(=O)NCCCCCO", "electron_affinity_kcal_per_mol": 36.6}
{"radical": "[CH2]C(=O)NCCCC(C)(C)C", "anion": "[CH2-]C(=O)NCCCC(C)(C)C", "electron_affinity_kcal_per_mol": 36.6}
{"radical": "[CH2]C(=O)NCCCC1CC1", "anion": "[CH2-]C(=O)NCCCC1CC1", "electron_affinity_kcal_per_mol": 36.7}
{"radical": "[CH2]C(=O)NCCCC(C)C", "anion": "[CH2-]C(=O)NCCCC(C)C", "electron_affinity_kcal_per_mol": 37.7}
{"radical": "[CH2]C(=O)NCCCCN", "anion": "[CH2-]C(=O)NCCCCN", "electron_affinity_kcal_per_mol": 38.3}
{"radical": "CC(=O)[CH]CCCC(C)C", "anion": "CC(=O)[CH-]CCCC(C)C", "electron_affinity_kcal_per_mol": 40.0}
{"radical": "[CH2]C(=O)NCCCC(F)(F)F", "anion": "[CH2-]C(=O)NCCCC(F)(F)F", "electron_affinity_kcal_per_mol": 41.2}
{"radical": "[CH2]C(=O)CCCCC(C)C", "anion": "[CH2-]C(=O)CCCCC(C)C", "electron_affinity_kcal_per_mol": 43.7}
{"radical": "[CH2]C(=O)NCCCCC(C)=O", "anion": "[CH2-]C(=O)NCCCCC(C)=O", "electron_affinity_kcal_per_mol": 44.0}
{"radical": "CC(=O)[CH]CCF", "anion": "CC(=O)[CH-]CCF", "electron_affinity_kcal_per_mol": 45.8}
{"radical": "[CH2]C(=O)CCCF", "anion": "[CH2-]C(=O)CCCF", "electron_affinity_kcal_per_mol": 46.6}
{"radical": "CC(=O)[CH]CCCC(F)(F)F", "anion": "CC(=O)[CH-]CCCC(F)(F)F", "electron_affinity_kcal_per_mol": 48.9}
{"radical": "CC(=O)NCC[CH]C(N)=O", "anion": "CC(=O)NCC[CH-]C(N)=O", "electron_affinity_kcal_per_mol": 49.1}
{"radical": "[CH2]C(=O)NCCCC(N)=O", "anion": "[CH2-]C(=O)NCCCC(N)=O", "electron_affinity_kcal_per_mol": 50.1}
{"radical": "[CH2]C(=O)CCCCC(F)(F)F", "anion": "[CH2-]C(=O)CCCCC(F)(F)F", "electron_affinity_kcal_per_mol": 50.4}
{"radical": "CC(=O)[CH]CCCNC(C)=O", "anion": "CC(=O)[CH-]CCCNC(C)=O", "electron_affinity_kcal_per_mol": 58.6}
{"radical": "[CH2]C(=O)CCCCNC(C)=O", "anion": "[CH2-]C(=O)CCCCNC(C)=O", "electron_affinity_kcal_per_mol": 60.2}
{"radical": "CC(=O)[N]CCCC(C)(C)C", "anion": "CC(=O)[N-]CCCC(C)(C)C", "electron_affinity_kcal_per_mol": 61.7}
{"radical": "CC(=O)[N]CCCC1CC1", "anion": "CC(=O)[N-]CCCC1CC1", "electron_affinity_kcal_per_mol": 62.5}
{"radical": "CC(=O)[N]CCCC(C)C", "anion": "CC(=O)[N-]CCCC(C)C", "electron_affinity_kcal_per_mol": 63.1}
{"radical": "CC(=O)[N]CCCCN", "anion": "CC(=O)[N-]CCCCN", "electron_affinity_kcal_per_mol": 65.4}
{"radical": "CC(=O)NCCCCC[O]", "anion": "CC(=O)NCCCCC[O-]", "electron_affinity_kcal_per_mol": 65.9}
{"radical": "CC(=O)[N]CCCC(F)(F)F", "anion": "CC(=O)[N-]CCCC(F)(F)F", "electron_affinity_kcal_per_mol": 68.7}
{"radical": "CC(=O)CCCC[N]C(C)=O", "anion": "CC(=O)CCCC[N-]C(C)=O", "electron_affinity_kcal_per_mol": 69.2}
{"radical": "CC(=O)[N]CCCCCO", "anion": "CC(=O)[N-]CCCCCO", "electron_affinity_kcal_per_mol": 71.9}
{"radical": "CC(=O)[N]CCCC(N)=O", "anion": "CC(=O)[N-]CCCC(N)=O", "electron_affinity_kcal_per_mol": 75.4}
{"radical": "CC(=O)NCCCC([NH])=O", "anion": "CC(=O)NCCCC([NH-])=O", "electron_affinity_kcal_per_mol": 78.9}
{"radical": "CC(=O)CCCOP([O])(=O)O", "anion": "CC(=O)CCCOP(=O)([O-])O", "electron_affinity_kcal_per_mol": 100.9}